Electron affinities of radicals (computed, isolated molecules, 298.15 K, machine-learned potential, ±0.019 eV)

radical: anion; electron affinity (eV)
[O]CCCON=O: O=NOCCC[O-]; 2.245